Calculated bonds broken and formed (gas phase, 298.15 K, bond dissociation enthalpies in kJ/mol, from a machine-learned potential, ±1.9 kJ/mol):

C=CC=CC(=O)C1CC1 + hydrogen sulfide, S -> C=CC=CC(=O)S + cyclopropane, C1CC1: ΔH 14.6 kJ/mol
  broken: C-C in C=CC=CC(=O)C1CC1 398.0, S-H in hydrogen sulfide, S 380.5
  formed: C-S in C=CC=CC(=O)S 309.2, C-H in cyclopropane, C1CC1 454.7

[C-]#[N+]CC1CO1 + hydrogen peroxide, OO -> hydroxyoxirane, OC1CO1 + [C-]#[N+]CO: ΔH -228.6 kJ/mol
  broken: C-C in [C-]#[N+]CC1CO1 374.2, O-O in hydrogen peroxide, OO 209.5
  formed: C-O in hydroxyoxirane, OC1CO1 441.5, C-O in [C-]#[N+]CO 370.8

CSC#[N+][O-] + water, O -> [O-][N+]#CO + methanethiol, CS: ΔH 99.0 kJ/mol
  broken: C-S in CSC#[N+][O-] 323.6, O-H in water, O 496.4
  formed: C-O in [O-][N+]#CO 360.7, S-H in methanethiol, CS 360.3